## Bond lengths and angles, calculated (isolated molecules, atoms numbered as in the SMILES, hydrogens last)

### C=C(C)CCCB(O)O

bond,length (Å)
C1=C2,1.337
C2-C3,1.500
C2-C4,1.505
C4-C5,1.533
C5-C6,1.537
C6-B7,1.577
B7-O8,1.367
B7-O9,1.363
C1-H10,1.083
C1-H11,1.082
C3-H12,1.092
C3-H13,1.091
C3-H14,1.088
C4-H15,1.094
C4-H16,1.092
C5-H17,1.091
C5-H18,1.092
C6-H19,1.091
C6-H20,1.094
O8-H21,0.961
O9-H22,0.960

angle,value (degrees)
C1-C2-C3,121.5
C1-C2-C4,121.7
C3-C2-C4,116.7
C2-C4-C5,114.0
C4-C5-C6,114.0
C5-C6-B7,113.2
C6-B7-O8,123.3
C6-B7-O9,119.1
O8-B7-O9,117.6

### C=C(C)CCCC(=O)OC

bond,length (Å)
C1=C2,1.335
C2-C3,1.500
C2-C4,1.504
C4-C5,1.533
C5-C6,1.521
C6-C7,1.506
C7=O8,1.205
C7-O9,1.343
O9-C10,1.431
C1-H11,1.082
C1-H12,1.082
C3-H13,1.092
C3-H14,1.088
C3-H15,1.092
C4-H16,1.090
C4-H17,1.093
C5-H18,1.090
C5-H19,1.091
C6-H20,1.092
C6-H21,1.090
C10-H22,1.087
C10-H23,1.084
C10-H24,1.087

angle,value (degrees)
C1-C2-C3,121.8
C1-C2-C4,121.4
C3-C2-C4,116.8
C2-C4-C5,113.5
C4-C5-C6,113.2
C5-C6-C7,112.9
C6-C7-O8,125.6
C6-C7-O9,111.2
O8-C7-O9,123.1
C7-O9-C10,114.4